Binding of pairs of molecules (calculated, isolated molecules, best geometry found, against the relaxed molecules far apart, machine-learned potential, ±0.1 kcal/mol):

| pair | energy gained on contact (kcal/mol) |
| --- | --- |
| [SH-] (hydrosulfide) with C1CCCCC1 (cyclohexane) | 1.1 |
| Clc1ccccc1 (chlorobenzene) with ClCl (chlorine) | 2.9 |
| C#N (hydrogen cyanide) with ClC(Cl)Cl (chloroform) | 3.6 |
| c1cnc[nH]1 with Clc1ccccc1 (chlorobenzene) | 4.9 |
| FC1=CCCC1 with CC(=O)O (acetic acid) | 5.7 |
| CC(=O)C(C)C with CNC(C)=O (N-methylacetamide) | 7.0 |
| O=CC(F)F with F (hydrogen fluoride) | 7.1 |
| O/C=N/O with O (water) | 9.9 |
| OCC1=CCC1 with CC(=O)O (acetic acid) | 11.4 |
| C[C@@H](F)C(=O)O with N (ammonia) | 11.9 |
| N#CC(=O)CCl with O=c1cccc[nH]1 (2-pyridone) | 12.1 |
| [NH4+] (ammonium) with CP (methylphosphine) | 18.5 |

20
[SH-] and C1CCCCC1, energy gained on contact 1.1 kcal/mol
S 2.498 2.261 -0.267
H 3.077 3.471 -0.303
C -0.267 0.051 -1.349
C -1.580 -0.112 -0.593
C -1.402 0.312 0.873
C 0.007 -0.019 1.394
C 0.572 -1.239 0.676
C 0.796 -0.920 -0.810
H 0.102 1.072 -1.226
H -0.412 -0.108 -2.420
H -2.375 0.475 -1.058
H -1.898 -1.159 -0.641
H -1.565 1.388 0.959
H -2.162 -0.177 1.489
H -0.023 -0.181 2.473
H 0.677 0.825 1.212
H -0.122 -2.081 0.784
H 1.514 -1.547 1.132
H 1.776 -0.459 -0.935
H 0.788 -1.850 -1.387

14
Clc1ccccc1 and ClCl, energy gained on contact 2.9 kcal/mol
Cl 2.606 -1.277 0.842
C 1.225 -0.616 0.035
C 0.229 -1.469 -0.421
C -0.883 -0.928 -1.056
C -0.996 0.447 -1.231
C 0.012 1.287 -0.771
C 1.131 0.760 -0.134
H 0.326 -2.534 -0.273
H -1.664 -1.585 -1.412
H -1.864 0.861 -1.722
H -0.070 2.356 -0.903
H 1.922 1.401 0.228
Cl -1.463 0.629 4.284
Cl -0.510 0.669 2.533

8
C#N and ClC(Cl)Cl, energy gained on contact 3.6 kcal/mol
C -2.394 1.372 -0.212
N -1.317 1.070 -0.485
H -3.390 1.652 0.041
Cl 1.019 -2.280 -0.701
C 1.358 -0.739 0.081
Cl 3.045 -0.286 -0.138
Cl 0.947 -0.805 1.792
H 0.733 0.015 -0.378